Calculated enthalpies of isomers (isolated molecules, 298.15 K):

C5H10ClNO3 (±0.02 eV)

isomer: relative enthalpy (eV)
- N[C@@](O)(CCCl)CC(=O)O: 0.000
- CC(=O)OC[C@@](N)(O)CCl: 0.342
- CO[C@@](O)(CCl)CC(N)=O: 0.368

C12H20N2O (±0.011 eV)

- CC(C)(C)[C@@H]1N[C@@H]2C[C@@H](C#N)C[C@H](O)[C@H]12: 0.000
- CC(C)(C)[C@@H]1N[C@@H]2C[C@H](C#N)C[C@@H](O)[C@@H]12: 0.050
- CC(C)(C)[C@@H]1N[C@@H]2C[C@@H](C#N)C[C@@H](O)[C@@H]12: 0.101
- CC(C)(C)[C@@H]1N[C@H]2C[C@@H](C#N)C[C@@H](O)[C@@H]21: 0.250

C6H8N2O3 (±0.009 eV)

- COC(=O)/N=C/C=C/C(N)=O: 0.000
- COC(=O)/N=C\C=C\C(N)=O: 0.067
- COC(=O)/N=C/C=C\C(N)=O: 0.070
- COC(=O)/N=C\C=C/C(N)=O: 0.150

C6H14N2O2S (±0.009 eV)

- C[C@@H]1C[C@H](S(N)(=O)=O)CCN1: 0.000
- C[C@@H]1C[C@@H](S(N)(=O)=O)CCN1: 0.088

C3H5ClO (±0.007 eV)

- CO/C=C/Cl: 0.000
- CO/C=C\Cl: 0.029

C6H8F3NO2 (±0.02 eV)

- C=CCOC(=O)[C@@H](N)C(F)(F)F: 0.000
- O=C(O)[C@@H](NC1CC1)C(F)(F)F: 0.100